Bonds broken and formed, computed (isolated molecules, 298.15 K, bond dissociation enthalpies in kJ/mol, ±2 kJ/mol)

O=[N+]([O-])CCCCCl + hydrogen chloride, Cl → O=[N+]([O-])CCCCl + chloromethane, CCl; broken C-C in O=[N+]([O-])CCCCCl 374.2, Cl-H in hydrogen chloride, Cl 431.1; formed C-Cl in O=[N+]([O-])CCCCl 355.3, C-H in chloromethane, CCl 414.8; ΔH 805.3 - 770.1 = 35.2 kJ/mol

OCCCCCC(F)(F)F + hydrogen, [H][H] → CCCCC(F)(F)F + methanol, CO; broken C-C in OCCCCCC(F)(F)F 361.7, H-H in hydrogen, [H][H] 435.4; formed C-H in CCCCC(F)(F)F 424.8, C-H in methanol, CO 401.6; ΔH 797.1 - 826.4 = -29.3 kJ/mol

OCCCCCCO + hydrogen bromide, Br → OCCCCCBr + methanol, CO; broken C-C in OCCCCCCO 360.1, Br-H in hydrogen bromide, Br 364.7; formed C-Br in OCCCCCBr 299.5, C-H in methanol, CO 401.6; ΔH 724.8 - 701.1 = 23.7 kJ/mol

OOCCCCC(F)(F)F + bromine, BrBr → OOCCCBr + FC(F)(F)CBr; broken C-C in OOCCCCC(F)(F)F 388.2, Br-Br in bromine, BrBr 192.5; formed C-Br in OOCCCBr 300.8, C-Br in FC(F)(F)CBr 288.2; ΔH 580.7 - 589.0 = -8.3 kJ/mol

SCCCCBr + chlorine, ClCl → SCC(Cl)CCBr + hydrogen chloride, Cl; broken C-H in SCCCCBr 410.4, Cl-Cl in chlorine, ClCl 242.0; formed C-Cl in SCC(Cl)CCBr 348.2, H-Cl in hydrogen chloride, Cl 431.1; ΔH 652.4 - 779.3 = -126.9 kJ/mol

SCCCCS + water, O → OC(CS)CCS + hydrogen, [H][H]; broken C-H in SCCCCS 409.8, O-H in water, O 496.4; formed C-O in OC(CS)CCS 405.7, H-H in hydrogen, [H][H] 435.4; ΔH 906.2 - 841.1 = 65.1 kJ/mol